Computed geometry (isolated molecules, Å, at the energy minimum)

33
C11H9F3N6O4
N 0.9886 0.8322 -1.9898
F 0.4021 2.1668 1.2717
H -1.4471 -1.5375 3.0144
H 1.9106 2.4407 -4.7894
H -2.1563 -3.5133 1.6654
C 0.9234 1.6442 -3.0540
H 4.1223 -0.2267 -2.5578
H -0.0729 -2.2665 2.1709
N 0.1906 -0.4274 0.2782
H 3.1740 -1.1211 -0.6249
C 0.0116 1.7074 2.4626
O -0.1200 0.3691 2.5019
C -1.9605 -2.5531 1.2022
O -4.1483 0.0306 0.3433
H 0.0463 0.2343 -0.4810
F 0.9262 2.0451 3.3577
C -3.1347 -0.6422 0.8190
O -3.2678 -1.9236 1.0840
C -2.0234 0.1463 0.9226
F -1.1181 2.3379 2.7799
H -1.5808 -2.7038 0.1910
N 3.1261 1.1128 -3.7614
C -0.7058 -0.3651 1.3988
N 2.2759 -0.6794 -0.7323
H -0.0019 2.1859 -3.1892
O 1.8649 -1.6612 1.2523
C 3.1989 0.3190 -2.7121
C -1.0078 -1.7296 2.0368
C 1.9767 1.7857 -3.9337
N -3.5789 1.4060 0.0961
C 2.1244 0.1736 -1.8115
C 1.4449 -0.9586 0.3560
N -2.3834 1.3715 0.4322

Structure: O=C(Nc1cnccn1)N[C@]1(OC(F)(F)F)CCOc2onnc21

42
C15H22N4O
C -0.5144 -1.3268 3.3677
C 5.2105 0.3589 -1.9681
H -1.5765 1.3352 -0.2768
H -2.6122 0.1371 1.7912
H -4.0231 -1.7130 1.0223
H -1.0468 0.7408 3.5488
N 2.8746 0.3589 -1.4866
H -2.6532 -2.4543 0.2136
O -0.6520 2.4437 -2.3808
H 1.5218 2.7258 -3.2258
C 0.2638 1.7147 -2.0403
H 4.1984 -0.9576 -0.6082
H -1.8263 -2.7181 2.3570
C -0.8256 -0.3804 0.7602
H 0.6619 0.4467 3.7852
H 0.2999 -1.9129 2.9332
C -2.0407 -0.3715 -1.4681
H -0.2979 -1.3068 0.4920
H -1.5581 -1.3044 -1.7759
C -0.2007 0.1510 3.1878
H 6.1966 -0.0511 -1.8087
H -2.6654 -1.5735 3.3807
N 0.1628 0.6915 -1.1775
C 0.0598 0.4546 1.7090
C 2.7618 1.3679 -2.3418
C -3.0907 -1.4910 0.4979
C 4.1085 -0.1374 -1.3070
C -1.1031 0.3820 -0.5330
H -0.5610 -1.5947 4.4234
H -3.8499 0.2612 -0.4971
C -2.1295 -0.7876 1.4512
H 3.7885 2.6910 -3.7236
H -0.1120 1.5157 1.5124
N 5.1001 1.3766 -2.8410
H 1.0055 0.1733 -0.9670
H -4.0283 -1.2143 -1.4289
C -3.3538 -0.6773 -0.7610
H -2.2010 0.2310 -2.3618
C 3.8945 1.8706 -3.0233
H 1.1115 0.2680 1.4820
N 1.5401 1.9489 -2.5872
C -1.8386 -1.6723 2.6740

Structure: O=C(Nc1cnccn1)N[C@H]1CCC[C@H]2CCCC[C@@H]21

28
C9H13N5O
H -2.0847 1.0932 1.1128
H -1.1482 2.8069 3.4463
N 0.9328 -2.5920 -4.0629
C 0.5581 0.9269 2.6508
C -0.3746 -0.8545 0.3415
N -0.2329 -1.7232 -0.7535
H -2.5127 1.6899 3.4144
C 0.0522 1.3786 1.2535
H 2.0235 -1.3777 -5.3440
H 2.0694 0.5476 -3.7493
N 0.1696 0.3645 0.2147
H -1.6173 2.7965 1.0595
H -0.6658 -2.6123 -0.5680
O -0.9764 -1.2642 1.3235
N 0.9942 -0.4329 -2.2859
N -0.6036 0.7965 3.5247
H -0.1407 -3.5767 -2.6117
H -1.0352 -0.0915 3.2916
C -1.3985 1.8340 1.5195
C -1.5006 1.8513 3.0510
H 0.6354 0.5673 -0.6593
C 1.5740 -0.3789 -3.4953
H 1.1201 -0.0023 2.6040
H 0.6556 2.2111 0.8956
C 0.3872 -1.5704 -1.9727
C 0.3608 -2.6541 -2.8797
C 1.5495 -1.4383 -4.3758
H 1.2092 1.7046 3.0546

Structure: O=C(Nc1cnccn1)N[C@H]1CCNC1

30
C12H9F3N4O2
C -1.1141 -0.9711 0.9344
N -0.1711 -0.8682 -0.0877
H -1.9458 -2.8755 0.4352
N 1.7158 0.7115 -1.2138
C 1.8195 -0.2610 -2.1088
C 0.0352 -1.7595 -1.0905
F -1.5861 2.9032 1.9500
H 2.8121 -0.9687 -3.9049
H 1.1387 -2.0895 -2.7216
C -1.1808 0.0916 1.8408
C -2.8729 -2.0375 2.1903
H -3.5377 -2.8791 2.3209
H -3.6058 -0.9845 3.9162
F 0.3012 3.0802 0.9328
F -1.3564 2.0803 -0.0157
N 1.0314 -1.3905 -2.0059
N 3.5165 0.8800 -3.3385
O -0.5452 -2.8134 -1.2556
H 2.4201 2.5643 -0.6488
C -1.9817 -2.0486 1.1232
C 2.5140 1.7753 -1.3816
C -0.7310 2.2782 1.1427
C 3.4057 1.8640 -2.4298
C 2.7335 -0.1673 -3.1794
H 4.0439 2.7259 -2.5544
H 0.4108 -0.0340 -0.1138
C -2.0527 0.0989 2.9117
H -2.0470 0.9372 3.5915
O -0.2545 1.1347 1.6748
C -2.9157 -0.9768 3.0860

Structure: O=C(Nc1cnccn1)Nc1ccccc1OC(F)(F)F

30
C13H6ClF3N6O
N -1.8673 2.7830 -0.4283
C 0.1511 -2.1128 0.4644
F 3.4634 -0.4904 -2.3014
N 0.9451 -3.6737 -1.2010
N -0.3012 -4.4717 0.5683
C -0.5763 -1.9737 1.6703
C 1.4576 -1.3080 -1.3827
H -1.4163 -5.0443 2.1789
F 1.6463 -0.1200 -3.4043
C -1.7230 4.7641 0.8752
H 0.6201 2.7240 1.8355
F 2.0544 0.9625 -1.5976
H -2.0933 5.7506 1.1153
N -0.4257 1.0515 -0.0957
N -0.6807 4.3154 1.5761
Cl 2.3406 -3.0736 -3.2648
H -0.6877 -1.0021 2.1376
H -0.9468 0.6764 -0.8736
C -0.2239 3.1009 1.2823
C -0.9552 -4.2066 1.6740
O 1.3296 0.6618 1.3208
C 0.2662 -3.4135 -0.0540
H -3.1505 4.3722 -0.6946
C 0.6164 0.3304 0.3996
N -1.1285 -2.9982 2.2736
C 0.7601 -1.0357 -0.2325
C 1.5027 -2.6763 -1.8134
C -0.8316 2.3400 0.2756
C -2.3099 4.0018 -0.1245
C 2.1641 -0.2339 -2.1791

Structure: O=C(Nc1cnccn1)c1c(C(F)(F)F)c(Cl)nc2ncncc12

33
C13H11FN4O4
H -0.8144 -3.2517 -0.7641
C 1.9436 -0.5461 -2.2470
F 1.3943 3.0039 -0.3045
C -0.4619 -2.3160 -1.2016
H -0.2292 -2.4873 -2.2556
H 2.5680 2.7847 -2.6010
C 0.5232 0.7884 1.0390
O 3.4442 1.6860 -4.5516
O -1.4517 -1.3000 -1.0795
H -0.2029 1.2654 3.6733
N 3.0684 0.6187 -4.0931
C 0.7817 -1.8467 -0.4642
C 2.2201 1.8653 -2.1595
O 3.2123 -0.4672 -4.6343
C -1.2129 0.9321 3.5029
H 2.1112 -1.4671 -2.7848
N -2.0648 0.9474 4.5235
C 1.2926 -0.5392 -1.0132
N -2.8613 0.0711 1.9969
C 1.5867 1.8449 -0.9352
N -0.7983 0.4624 1.1067
C -1.6215 0.4925 2.2334
O 1.2016 1.1625 1.9741
H -4.7116 -0.2459 2.8454
H -2.2898 -1.6259 -1.4099
H -4.0037 0.5441 5.1156
C 2.3882 0.6433 -2.7898
C -3.7014 0.0927 3.0311
H 1.5514 -2.6105 -0.5797
H -1.2325 0.0584 0.2822
H 0.5624 -1.7637 0.5990
C 1.1178 0.6744 -0.3414
C -3.3099 0.5291 4.2869

Structure: O=C(Nc1cnccn1)c1c(F)cc([N+](=O)[O-])cc1CCO